Conformers (calculated, gas phase, atoms numbered as in the SMILES, hydrogens last, ±0.1 kcal/mol)

CN1S[C@H](N(C)c2nnc[nH]2)[C@H](B(O)O)[C@H]1B(O)O

conformer: shape | relative energy (kcal/mol)
1: S3-C4-N5-C6 -65°; C4-N5-C7-N8 9°; C4-C12-B13-O14 -127°; C12-B13-O14-H30 -177°; C12-B13-O15-H31 -8°; hydrogen bond O15-H···N8 1.97 Å | 0.00
2: S3-C4-N5-C6 -68°; C4-N5-C7-N8 16°; C4-C12-B13-O14 -139°; C12-B13-O14-H30 -177°; C12-B13-O15-H31 -7°; hydrogen bond O15-H···N8 1.88 Å | 3.67
3: S3-C4-N5-C6 -67°; C4-N5-C7-N8 8°; C4-C12-B13-O14 -131°; C12-B13-O14-H30 8°; C12-B13-O15-H31 -8°; hydrogen bond O15-H···N8 1.97 Å | 5.70

CN1S[C@H](N(C)c2nnc[nH]2)[C@H](B(O)O)[C@@H]1B(O)O

1: S3-C4-N5-C6 -33°; C4-N5-C7-N8 15°; C4-C12-B13-O14 25°; C12-B13-O14-H30 -3°; C12-B13-O15-H31 -175°; hydrogen bond O14-H···N8 1.84 Å | 0.00
2: S3-C4-N5-C6 -42°; C4-N5-C7-N8 -1°; C4-C12-B13-O14 92°; C12-B13-O14-H30 3°; C12-B13-O15-H31 -1° | 7.57
3: S3-C4-N5-C6 134°; C4-N5-C7-N8 100°; C4-C12-B13-O14 -76°; C12-B13-O14-H30 -7°; C12-B13-O15-H31 -4°; hydrogen bond N11-H···O14 2.05 Å | 9.86

CN1S[C@H](N(C)c2nnc[nH]2)[C@@H](B(O)O)[C@@H]1B(O)O

1: S3-C4-N5-C6 -41°; C4-N5-C7-N8 -142°; C4-C12-B13-O14 -150°; C12-B13-O14-H30 -178°; C12-B13-O15-H31 177° | 0.00
2: S3-C4-N5-C6 -39°; C4-N5-C7-N8 -138°; C4-C12-B13-O14 152°; C12-B13-O14-H30 179°; C12-B13-O15-H31 -177°; hydrogen bond N11-H···O15 2.29 Å; hydrogen bond O18-H···O14 2.08 Å | 0.01
3: S3-C4-N5-C6 -53°; C4-N5-C7-N8 -6°; C4-C12-B13-O14 -132°; C12-B13-O14-H30 176°; C12-B13-O15-H31 -176° | 4.99

C/N=C(/CB(O)O)C(F)(F)F

1: N2-C3-C4-B5 -2°; C3-C4-B5-O6 -177°; C4-B5-O6-H17 -180°; C4-B5-O7-H18 -1°; N2-C3-C8-F9 -173°; hydrogen bond O7-H···N2 1.87 Å | 0.00
2: N2-C3-C4-B5 -105°; C3-C4-B5-O6 -65°; C4-B5-O6-H17 -2°; C4-B5-O7-H18 179°; N2-C3-C8-F9 -56° | 5.43
3: N2-C3-C4-B5 110°; C3-C4-B5-O6 -13°; C4-B5-O6-H17 180°; C4-B5-O7-H18 178°; N2-C3-C8-F9 -55° | 7.05